# Heats of reaction (calculated, isolated molecules, 298.15 K, ±0.6 kcal/mol)

reaction: type, heat of reaction (kcal/mol), ΔG (kcal/mol)
COC=C(C)C + Cl = COCC(C)(C)Cl: reverse of the loss of hydrogen chloride, -15.0, -3.3
COCC(C)(Cl)CCl + Cl = COCC(C)(C)Cl + ClCl: reverse of the chlorination of a saturated carbon, 27.0, 26.4
C=C(C)COC + Cl = COCC(C)(C)Cl: reverse of the loss of hydrogen chloride, -18.5, -7.5
CC + COCC(C)Cl = COCC(C)(C)Cl + C: reverse of the exchange of groups with methane, -6.6, -5.3
COC(Cl)C(C)(C)N + Cl = COCC(C)(C)N + ClCl: reverse of the chlorination of a saturated carbon, 35.1, 34.1
CC(C)N + CCOC = COCC(C)(C)N + C: reverse of the exchange of groups with methane, -6.4, -4.0
CC + COCC(C)N = COCC(C)(C)N + C: reverse of the exchange of groups with methane, -5.8, -4.6
COCC(C)(N)CCl + Cl = COCC(C)(C)N + ClCl: reverse of the chlorination of a saturated carbon, 29.4, 28.7
COC(Cl)C(C)(C)N(C)C + Cl = COCC(C)(C)N(C)C + ClCl: reverse of the chlorination of a saturated carbon, 33.8, 32.9
COCC(C)(CCl)N(C)C + Cl = COCC(C)(C)N(C)C + ClCl: reverse of the chlorination of a saturated carbon, 28.2, 27.7
CN(C)C(C)(C)C + COC = COCC(C)(C)N(C)C + C: reverse of the exchange of groups with methane, -5.0, -3.1
CC(C)(S)COCCl + Cl = COCC(C)(C)S + ClCl: reverse of the chlorination of a saturated carbon, 32.3, 31.5
CC + COCC(C)S = COCC(C)(C)S + C: reverse of the exchange of groups with methane, -5.4, -4.1
COCC(C)(S)CCl + Cl = COCC(C)(C)S + ClCl: reverse of the chlorination of a saturated carbon, 28.9, 28.3
CC(C)(C)S + COC = COCC(C)(C)S + C: reverse of the exchange of groups with methane, -6.1, -4.5
CSC(C)(C)CN + Br = CSC(C)(C)CBr + N: reverse of the exchange of bromine for amino, -5.0, -5.6
CS(=O)C(C)(C)CBr + O = CSC(C)(C)CBr + OO: reverse of the oxidation of the sulfur atom with hydrogen peroxide, 51.4, 50.0
CSC(C)(C)CCl + Br = CSC(C)(C)CBr + Cl: reverse of the exchange of bromine for chlorine, -2.3, -2.3
CSC(C)(C)C(Cl)Br + Cl = CSC(C)(C)CBr + ClCl: reverse of the chlorination of a saturated carbon, 24.6, 23.5
CSC(C)(C)CC(C)=NO + O = CSC(C)(C)CC(C)=O + NO: reverse of the oxime formation, 11.0, 8.9
CC=O + CCC(C)(C)SC = CSC(C)(C)CC(C)=O + C: reverse of the exchange of groups with methane, -8.7, -6.3
CSC(C)(CCl)CC(C)=O + Cl = CSC(C)(C)CC(C)=O + ClCl: reverse of the chlorination of a saturated carbon, 28.2, 27.6
COC(C)(O)CC(C)(C)SC = CSC(C)(C)CC(C)=O + CO: reverse of the addition of methanol to the carbonyl group, 9.6, -4.5
CC(C)CC(C)(C)SCCl + Cl = CSC(C)(C)CC(C)C + ClCl: reverse of the chlorination of a saturated carbon, 27.1, 26.0
CC(C)CC(C)(C)S(C)=O + O = CSC(C)(C)CC(C)C + OO: reverse of the oxidation of the sulfur atom with hydrogen peroxide, 52.9, 51.2
CC + CSC(C)CC(C)C = CSC(C)(C)CC(C)C + C: reverse of the exchange of groups with methane, -2.8, -1.2
CSC(C)(C)CC(C)CCl + Cl = CSC(C)(C)CC(C)C + ClCl: reverse of the chlorination of a saturated carbon, 29.7, 28.4
CSC(C)(C)CC(C)C = CSC(C)(C)CC1CC1 + [H][H]: reverse of the opening of the three-membered ring with hydrogen, 35.4, 27.4
CCCCC(C)(C)SC = CSC(C)(C)CC1CC1 + [H][H]: reverse of the opening of the three-membered ring with hydrogen, 35.8, 28.4
CC1CC1 + CSC(C)(C)C = CSC(C)(C)CC1CC1 + C: reverse of the exchange of groups with methane, -2.7, -0.3
CS(=O)C(C)(C)CC1CC1 + O = CSC(C)(C)CC1CC1 + OO: reverse of the oxidation of the sulfur atom with hydrogen peroxide, 52.3, 50.8
CSC(C)(CCl)CCN + Cl = CSC(C)(C)CCN + ClCl: reverse of the chlorination of a saturated carbon, 28.3, 27.9
CC(C)(CCN)SCCl + Cl = CSC(C)(C)CCN + ClCl: reverse of the chlorination of a saturated carbon, 27.7, 27.2
CCN + CSC(C)(C)C = CSC(C)(C)CCN + C: reverse of the exchange of groups with methane, -2.1, 0.7
CS(=O)C(C)(C)CCN + O = CSC(C)(C)CCN + OO: reverse of the oxidation of the sulfur atom with hydrogen peroxide, 53.8, 51.7
CCCO + CSC(C)C = CSC(C)(C)CCO + C: reverse of the exchange of groups with methane, -4.5, -1.0
CS(=O)C(C)(C)CCO + O = CSC(C)(C)CCO + OO: reverse of the oxidation of the sulfur atom with hydrogen peroxide, 57.0, 54.6
C=CC(C)(C)SC + O = CSC(C)(C)CCO: reverse of the loss of water, -7.0, 4.6
CSC(C)(C)CC=O + [H][H] = CSC(C)(C)CCO: reverse of the loss of hydrogen from the alcohol, -16.7, -7.7
CCCl + CSC(C)C = CSC(C)(C)CCl + C: reverse of the exchange of groups with methane, -5.0, -2.2
CSC(C)(CCl)CCl + Cl = CSC(C)(C)CCl + ClCl: reverse of the chlorination of a saturated carbon, 26.9, 25.9
CC(C)(CCl)SCCl + Cl = CSC(C)(C)CCl + ClCl: reverse of the chlorination of a saturated carbon, 27.0, 26.1
CSC(C)(C)CO + Cl = CSC(C)(C)CCl + O: reverse of the exchange of chlorine for hydroxyl, -4.4, -5.0
CN(C)CC(C)(C)S(C)=O + O = CSC(C)(C)CN(C)C + OO: reverse of the oxidation of the sulfur atom with hydrogen peroxide, 53.5, 51.6
CCN(C)C + CSC(C)C = CSC(C)(C)CN(C)C + C: reverse of the exchange of groups with methane, -3.3, -0.6
CC + CSC(C)CN(C)C = CSC(C)(C)CN(C)C + C: reverse of the exchange of groups with methane, -3.7, -2.2
CSC(C)(CCl)CN(C)C + Cl = CSC(C)(C)CN(C)C + ClCl: reverse of the chlorination of a saturated carbon, 28.4, 27.5